Computed positions (Å), a molecule relaxed and distorted. Atoms in the order of the SMILES, hydrogens last

**C=C[C@H](S)O/C=C\C#CC**

0.954 eV higher:
20
positions
C 3.513 -0.516 -0.313
C 2.350 -0.057 -0.846
C 1.138 0.221 -0.138
S 0.669 1.921 -0.263
O 1.369 -0.145 1.229
C 0.339 -0.335 2.016
C -1.032 -0.382 1.831
C -1.745 -0.201 0.637
C -2.379 -0.021 -0.386
C -3.233 0.156 -1.529
H 3.592 -0.705 0.700
H 4.397 -0.707 -0.971
H 2.275 0.128 -1.989
H 0.290 -0.426 -0.538
H -0.480 1.865 0.034
H 0.628 -0.522 3.069
H -1.560 -0.594 2.735
H -2.583 -0.161 -2.374
H -3.559 1.196 -1.594
H -4.128 -0.504 -1.484

Relaxed:
20
positions
C 3.541 -0.525 -0.340
C 2.403 -0.080 -0.867
C 1.152 0.187 -0.092
S 0.770 1.960 -0.255
O 1.365 -0.200 1.252
C 0.317 -0.370 2.080
C -1.012 -0.384 1.862
C -1.742 -0.215 0.653
C -2.431 -0.069 -0.330
C -3.233 0.114 -1.535
H 3.628 -0.730 0.716
H 4.404 -0.692 -0.967
H 2.326 0.129 -1.926
H 0.315 -0.365 -0.515
H -0.541 1.840 -0.013
H 0.673 -0.529 3.087
H -1.601 -0.555 2.752
H -2.651 -0.123 -2.424
H -3.576 1.144 -1.619
H -4.106 -0.536 -1.518